# Heats of reaction (calculated, isolated molecules, 298.15 K, machine-learned potential, ±2 kJ/mol)

reaction: reaction enthalpy (kJ/mol), Gibbs energy of reaction (kJ/mol)
O=Cc1nc(S)c[nH]1 + O -> OC(O)c1nc(S)c[nH]1: -15.8, 31.9
O=Cc1nc(S)c[nH]1 + NO -> ON=Cc1nc(S)c[nH]1 + O: -58.5, -51.5
O=Cc1ncc[nH]1 + CO -> COC(O)c1ncc[nH]1: -35.8, 15.7
O=Cc1ncc[nH]1 + ClCl -> O=Cc1ncc(Cl)[nH]1 + Cl: -106.3, -104.8
O=Cc1ncc[nH]1 + O[N+](=O)[O-] -> O=Cc1nc([N+](=O)[O-])c[nH]1 + O: -109.6, -104.7
O=Cc1ncc[nH]1 + ClCl -> O=Cc1nc(Cl)c[nH]1 + Cl: -113.1, -111.3
OCc1c[nH]c(S)n1 -> O=Cc1c[nH]c(S)n1 + [H][H]: 62.3, 28.9
OCc1c[nH]c(S)n1 + C -> CO + Cc1c[nH]c(S)n1: 21.5, 13.8
OCc1c[nH]c(S)n1 + ClCl -> OCc1nc(S)[nH]c1Cl + Cl: -107.7, -104.5
OCc1c[nH]c(S)n1 + O[N+](=O)[O-] -> O=[N+]([O-])c1[nH]c(S)nc1CO + O: -121.1, -109.9
OCc1nc(F)c[nH]1 -> O=Cc1nc(F)c[nH]1 + [H][H]: 60.7, 27.7
OCc1nc(F)c[nH]1 + ClCl -> OC(Cl)c1nc(F)c[nH]1 + Cl: -134.9, -129.9
OCc1nc(F)c[nH]1 + O[N+](=O)[O-] -> O=[N+]([O-])c1[nH]c(CO)nc1F + O: -109.6, -103.7
OCc1nc(F)c[nH]1 + C -> CO + Cc1nc(F)c[nH]1: 20.8, 11.7
OCc1nc(S)c[nH]1 -> O=Cc1nc(S)c[nH]1 + [H][H]: 61.0, 24.8
OCc1nc(S)c[nH]1 + ClCl -> OC(Cl)c1nc(S)c[nH]1 + Cl: -137.9, -133.6
OCc1nc(S)c[nH]1 + ClCl -> OCc1nc(S)c(Cl)[nH]1 + Cl: -107.2, -106.6
OCc1ncc[nH]1 -> O=Cc1ncc[nH]1 + [H][H]: 58.3, 24.4
OCc1ncc[nH]1 + O[N+](=O)[O-] -> O=[N+]([O-])c1cnc(CO)[nH]1 + O: -119.4, -114.4
OCc1ncc[nH]1 + ClCl -> OC(Cl)c1ncc[nH]1 + Cl: -140.1, -136.3
OCc1ncc[nH]1 + ClCl -> OCc1nc(Cl)c[nH]1 + Cl: -116.6, -115.4